## Conformers (computed, gas phase, atoms numbered as in the SMILES, hydrogens last, ±0.4 kJ/mol)

### C=CO[C@H](/C=C\[C@H]1CO1)c1cccs1

conformer: shape | ΔE (kJ/mol)
1: C1-C2-O3-C4 -2°; C2-O3-C4-C5 -165°; O3-C4-C5-C6 159°; C5-C6-C7-C8 -90°; O3-C4-C10-C11 -146° | 0.0
2: C1-C2-O3-C4 -3°; C2-O3-C4-C5 -164°; O3-C4-C5-C6 143°; C5-C6-C7-C8 143°; O3-C4-C10-C11 -145° | 0.1
3: C1-C2-O3-C4 -1°; C2-O3-C4-C5 -75°; O3-C4-C5-C6 160°; C5-C6-C7-C8 -92°; O3-C4-C10-C11 -139° | 1.6
4: C1-C2-O3-C4 164°; C2-O3-C4-C5 -75°; O3-C4-C5-C6 119°; C5-C6-C7-C8 -93°; O3-C4-C10-C11 -135° | 6.7

### C=CO[C@H](/C=C/C=O)C(C)(C)C

1: C1-C2-O3-C4 6°; C2-O3-C4-C5 -80°; O3-C4-C5-C6 -11°; C5-C6-C7-O8 180°; O3-C4-C9-C10 60° | 0.0
2: C1-C2-O3-C4 176°; C2-O3-C4-C5 -77°; O3-C4-C5-C6 -7°; C5-C6-C7-O8 180°; O3-C4-C9-C10 -60° | 3.8
3: C1-C2-O3-C4 173°; C2-O3-C4-C5 -71°; O3-C4-C5-C6 128°; C5-C6-C7-O8 -180°; O3-C4-C9-C10 -59° | 5.1
4: C1-C2-O3-C4 7°; C2-O3-C4-C5 -81°; O3-C4-C5-C6 -10°; C5-C6-C7-O8 0°; O3-C4-C9-C10 -179° | 6.4
5: C1-C2-O3-C4 173°; C2-O3-C4-C5 -77°; O3-C4-C5-C6 -8°; C5-C6-C7-O8 0°; O3-C4-C9-C10 -179° | 9.6

### C=CO[C@H](/C=C\C=O)C(C)(C)C

1: C1-C2-O3-C4 -1°; C2-O3-C4-C5 -79°; O3-C4-C5-C6 138°; C5-C6-C7-O8 9°; O3-C4-C9-C10 -61° | 0.0
2: C1-C2-O3-C4 6°; C2-O3-C4-C5 -75°; O3-C4-C5-C6 -26°; C5-C6-C7-O8 180°; O3-C4-C9-C10 -180° | 3.6
3: C1-C2-O3-C4 170°; C2-O3-C4-C5 -75°; O3-C4-C5-C6 134°; C5-C6-C7-O8 13°; O3-C4-C9-C10 61° | 5.9
4: C1-C2-O3-C4 166°; C2-O3-C4-C5 -69°; O3-C4-C5-C6 -24°; C5-C6-C7-O8 -177°; O3-C4-C9-C10 -61° | 6.2

### C=CO[C@H](/C=C/C=O)C(C)=O

1: C1-C2-O3-C4 6°; C2-O3-C4-C5 -83°; O3-C4-C5-C6 -4°; C5-C6-C7-O8 -179°; O3-C4-C9-C10 14° | 0.0
2: C1-C2-O3-C4 -2°; C2-O3-C4-C5 -168°; O3-C4-C5-C6 -164°; C5-C6-C7-O8 180°; O3-C4-C9-C10 32° | 1.0
3: C1-C2-O3-C4 -3°; C2-O3-C4-C5 -168°; O3-C4-C5-C6 -3°; C5-C6-C7-O8 1°; O3-C4-C9-C10 30° | 3.2
4: C1-C2-O3-C4 2°; C2-O3-C4-C5 -78°; O3-C4-C5-C6 135°; C5-C6-C7-O8 179°; O3-C4-C9-C10 -28° | 7.7
5: C1-C2-O3-C4 -3°; C2-O3-C4-C5 -169°; O3-C4-C5-C6 154°; C5-C6-C7-O8 -2°; O3-C4-C9-C10 34° | 8.1